Enthalpies of isomers of C10H10N2O4, calculated (isolated molecules, 298.15 K, ±0.03 eV)

isomer: enthalpy above the lowest of these (eV)
- O=C(O)CC/N=C/c1ccc([N+](=O)[O-])cc1: 0.000
- NC(=O)[C@@H](O)/C=C/c1ccc([N+](=O)[O-])cc1: 0.123